Binding of pairs of molecules, computed (isolated molecules, best geometry found, against the relaxed molecules far apart, machine-learned potential, ±0.1 kcal/mol)

pair: energy gained on contact (kcal/mol)
FC(F)/C=C/S with fluoroform, FC(F)F: 2.7